Effects of one substituent (calculated, gas phase, 298.15 K, ±0.02 eV)

Bond dissociation enthalpy

substituent: molecule; product; bond dissociation enthalpy (eV)
methyl: CCCC(C)S(C)(=O)=O; C[CH]CC(C)S(C)(=O)=O + [H]; 4.277
trifluoromethyl: CC(CCC(F)(F)F)S(C)(=O)=O; CC(C[CH]C(F)(F)F)S(C)(=O)=O + [H]; 4.409
phenyl: CC(CCc1ccccc1)S(C)(=O)=O; CC(C[CH]c1ccccc1)S(C)(=O)=O + [H]; 3.816
dimethylamino: CC(CCN(C)C)S(C)(=O)=O; CC(C[CH]N(C)C)S(C)(=O)=O + [H]; 3.980
mercapto: CC(CCS)S(C)(=O)=O; CC(C[CH]S)S(C)(=O)=O + [H]; 4.109
ethyl: CCCCC(C)S(C)(=O)=O; CC[CH]CC(C)S(C)(=O)=O + [H]; 4.299
vinyl: C=CCCC(C)S(C)(=O)=O; C=C[CH]CC(C)S(C)(=O)=O + [H]; 3.695
methylthio: CSCCC(C)S(C)(=O)=O; CS[CH]CC(C)S(C)(=O)=O + [H]; 4.022
hydroxy: CC(CCO)S(C)(=O)=O; CC(C[CH]O)S(C)(=O)=O + [H]; 4.188
cyclopropyl: CC(CCC1CC1)S(C)(=O)=O; CC(C[CH]C1CC1)S(C)(=O)=O + [H]; 4.183
amino: CC(CCN)S(C)(=O)=O; CC(C[CH]N)S(C)(=O)=O + [H]; 3.978
isopropyl: CC(C)CCC(C)S(C)(=O)=O; CC(C)[CH]CC(C)S(C)(=O)=O + [H]; 4.291
hydroxymethyl: CC(CCCO)S(C)(=O)=O; CC(C[CH]CO)S(C)(=O)=O + [H]; 4.284
methoxycarbonyl: COC(=O)CCC(C)S(C)(=O)=O; COC(=O)[CH]CC(C)S(C)(=O)=O + [H]; 4.085
benzyl: CC(CCCc1ccccc1)S(C)(=O)=O; CC(C[CH]Cc1ccccc1)S(C)(=O)=O + [H]; 4.258
chloro: CC(CCCl)S(C)(=O)=O; CC(C[CH]Cl)S(C)(=O)=O + [H]; 4.224
bromo: CC(CCBr)S(C)(=O)=O; CC(C[CH]Br)S(C)(=O)=O + [H]; 4.289
aminomethyl: CC(CCCN)S(C)(=O)=O; CC(C[CH]CN)S(C)(=O)=O + [H]; 4.234
acetyl: CC(=O)CCC(C)S(C)(=O)=O; CC(=O)[CH]CC(C)S(C)(=O)=O + [H]; 4.019
ethynyl: C#CCCC(C)S(C)(=O)=O; C#C[CH]CC(C)S(C)(=O)=O + [H]; 3.854
carbamoyl: CC(CCC(N)=O)S(C)(=O)=O; CC(C[CH]C(N)=O)S(C)(=O)=O + [H]; 4.168
H: CCC(C)S(C)(=O)=O; [CH2]CC(C)S(C)(=O)=O + [H]; 4.400
formyl: CC(CCC=O)S(C)(=O)=O; CC(C[CH]C=O)S(C)(=O)=O + [H]; 3.926
cyano: CC(CCC#N)S(C)(=O)=O; CC(C[CH]C#N)S(C)(=O)=O + [H]; 4.052
tert-butyl: CC(CCC(C)(C)C)S(C)(=O)=O; CC(C[CH]C(C)(C)C)S(C)(=O)=O + [H]; 4.297
carboxy: CC(CCC(=O)O)S(C)(=O)=O; CC(C[CH]C(=O)O)S(C)(=O)=O + [H]; 4.083
fluoro: CC(CCF)S(C)(=O)=O; CC(C[CH]F)S(C)(=O)=O + [H]; 4.306
methoxy: COCCC(C)S(C)(=O)=O; CO[CH]CC(C)S(C)(=O)=O + [H]; 4.120
acetoxy: CC(=O)OCCC(C)S(C)(=O)=O; CC(=O)O[CH]CC(C)S(C)(=O)=O + [H]; 4.248
methylsulfonyl: CC(CCS(C)(=O)=O)S(C)(=O)=O; CC(C[CH]S(C)(=O)=O)S(C)(=O)=O + [H]; 4.305
nitro: CC(CC[N+](=O)[O-])S(C)(=O)=O; CC(C[CH][N+](=O)[O-])S(C)(=O)=O + [H]; 4.204
acetamido: CC(=O)NCCC(C)S(C)(=O)=O; CC(=O)N[CH]CC(C)S(C)(=O)=O + [H]; 4.021

cyclopropyl: OCc1ccc(C2CC2)o1; OCc1[c]cc(C2CC2)o1 + [H]; 5.176
fluoro: OCc1ccc(F)o1; OCc1[c]cc(F)o1 + [H]; 5.207
dimethylamino: CN(C)c1ccc(CO)o1; CN(C)c1c[c]c(CO)o1 + [H]; 5.171
methyl: Cc1ccc(CO)o1; Cc1c[c]c(CO)o1 + [H]; 5.197
formyl: O=Cc1ccc(CO)o1; O=Cc1c[c]c(CO)o1 + [H]; 5.221
carboxy: O=C(O)c1ccc(CO)o1; O=C(O)c1c[c]c(CO)o1 + [H]; 5.221
methylsulfonyl: CS(=O)(=O)c1ccc(CO)o1; CS(=O)(=O)c1c[c]c(CO)o1 + [H]; 5.223
vinyl: C=Cc1ccc(CO)o1; C=Cc1c[c]c(CO)o1 + [H]; 5.204
ethynyl: C#Cc1ccc(CO)o1; C#Cc1c[c]c(CO)o1 + [H]; 5.213
methylthio: CSc1ccc(CO)o1; CSc1c[c]c(CO)o1 + [H]; 5.192
acetyl: CC(=O)c1ccc(CO)o1; CC(=O)c1c[c]c(CO)o1 + [H]; 5.213
benzyl: OCc1ccc(Cc2ccccc2)o1; OCc1[c]cc(Cc2ccccc2)o1 + [H]; 5.196
acetoxy: CC(=O)Oc1ccc(CO)o1; CC(=O)Oc1c[c]c(CO)o1 + [H]; 5.192
phenyl: OCc1ccc(-c2ccccc2)o1; OCc1[c]cc(-c2ccccc2)o1 + [H]; 5.199
bromo: OCc1ccc(Br)o1; OCc1[c]cc(Br)o1 + [H]; 5.204
mercapto: OCc1ccc(S)o1; OCc1[c]cc(S)o1 + [H]; 5.200
cyano: N#Cc1ccc(CO)o1; N#Cc1c[c]c(CO)o1 + [H]; 5.238
tert-butyl: CC(C)(C)c1ccc(CO)o1; CC(C)(C)c1c[c]c(CO)o1 + [H]; 5.194
amino: Nc1ccc(CO)o1; Nc1c[c]c(CO)o1 + [H]; 5.187
H: furfuryl alcohol (OCc1ccco1); OCc1[c]cco1 + [H]; 5.207
isopropyl: CC(C)c1ccc(CO)o1; CC(C)c1c[c]c(CO)o1 + [H]; 5.189
hydroxymethyl: OCc1ccc(CO)o1; OCc1[c]cc(CO)o1 + [H]; 5.204
nitro: O=[N+]([O-])c1ccc(CO)o1; O=[N+]([O-])c1c[c]c(CO)o1 + [H]; 5.232
carbamoyl: NC(=O)c1ccc(CO)o1; NC(=O)c1c[c]c(CO)o1 + [H]; 5.205
acetamido: CC(=O)Nc1ccc(CO)o1; CC(=O)Nc1c[c]c(CO)o1 + [H]; 5.188
hydroxy: OCc1ccc(O)o1; OCc1[c]cc(O)o1 + [H]; 5.192
aminomethyl: NCc1ccc(CO)o1; NCc1c[c]c(CO)o1 + [H]; 5.196
methoxycarbonyl: COC(=O)c1ccc(CO)o1; COC(=O)c1c[c]c(CO)o1 + [H]; 5.215
trifluoromethyl: OCc1ccc(C(F)(F)F)o1; OCc1[c]cc(C(F)(F)F)o1 + [H]; 5.234
ethyl: CCc1ccc(CO)o1; CCc1c[c]c(CO)o1 + [H]; 5.194
chloro: OCc1ccc(Cl)o1; OCc1[c]cc(Cl)o1 + [H]; 5.207
methoxy: COc1ccc(CO)o1; COc1c[c]c(CO)o1 + [H]; 5.189

Proton affinity

substituent: molecule; product; proton affinity (eV)
vinyl: C=CNC(=O)NCC(=O)O; C=CNC(=[OH+])NCC(=O)O; 9.382
difluoromethyl: O=C(O)CNC(=O)NC(F)F; O=C(O)CNC(=[OH+])NC(F)F; 9.129
aminomethyl: NCNC(=O)NCC(=O)O; NCNC(=[OH+])NCC(=O)O; 9.562
fluoromethyl: O=C(O)CNC(=O)NCF; O=C(O)CNC(=[OH+])NCF; 9.212
dimethylamino: CN(C)NC(=O)NCC(=O)O; CN(C)NC(=[OH+])NCC(=O)O; 9.665
benzyl: O=C(O)CNC(=O)NCc1ccccc1; O=C(O)CNC(=[OH+])NCc1ccccc1; 9.590
2-hydroxyethyl: O=C(O)CNC(=O)NCCO; O=C(O)CNC(=[OH+])NCCO; 9.735
H: NC(=O)NCC(=O)O; NC(=[OH+])NCC(=O)O; 9.383
2-furyl: O=C(O)CNC(=O)Nc1ccco1; O=C(O)CNC(=[OH+])Nc1ccco1; 9.495
hydroxymethyl: O=C(O)CNC(=O)NCO; O=C(O)CNC(=[OH+])NCO; 9.342
methoxymethyl: COCNC(=O)NCC(=O)O; COCNC(=[OH+])NCC(=O)O; 9.610
dihydroxyboryl: O=C(O)CNC(=O)NB(O)O; O=C(O)CNC(=[OH+])NB(O)O; 9.344
propargyl: C#CCNC(=O)NCC(=O)O; C#CCNC(=[OH+])NCC(=O)O; 9.521
cyanomethyl: N#CCNC(=O)NCC(=O)O; N#CCNC(=[OH+])NCC(=O)O; 9.118
4-(trifluoromethyl)phenyl: O=C(O)CNC(=O)Nc1ccc(C(F)(F)F)cc1; O=C(O)CNC(=[OH+])Nc1ccc(C(F)(F)F)cc1; 9.209